Vibrations (computed, isolated molecules, harmonic)

O=C(c1nnccc1NCc1cn[nH]c1)[C@@H]1CSCO1, C12H13N5O2S

Harmonic vibrations (cm^-1): 20, 27, 35, 41, 55, 94, 116, 131, 176, 187, 192, 227, 261, 293, 308, 349, 385, 419, 468, 499, 540, 547, 567, 592, 610, 635, 640, 685, 693, 719, 731, 742, 752, 798, 816, 846, 849, 872, 881, 936, 949, 951, 978, 992, 999, 1009, 1020, 1024, 1066, 1089, 1106, 1131, 1152, 1164, 1176, 1196, 1215, 1232, 1238, 1276, 1294, 1298, 1324, 1341, 1343, 1348, 1384, 1406, 1416, 1440, 1448, 1490, 1503, 1505, 1516, 1552, 1603, 1619, 1632, 1724, 3027, 3075, 3088, 3093, 3116, 3137, 3161, 3194, 3219, 3246, 3267, 3550, 3685
Zero-point energy: 159.7 kcal/mol
Entropy at 298.15 K (vibrations below 60 cm^-1 counted as 60): 563.9 J/(mol K)
Rotational constants (GHz): 0.688, 0.157, 0.142

C[P@@](CCO)N(O)[C@H]1CCCO1, C7H16NO3P

Harmonic vibrations (cm^-1): 53, 68, 98, 154, 172, 179, 195, 220, 233, 242, 282, 289, 314, 374, 411, 481, 517, 582, 647, 660, 677, 718, 772, 790, 820, 848, 880, 893, 905, 919, 948, 952, 965, 1012, 1025, 1054, 1068, 1099, 1159, 1163, 1169, 1220, 1226, 1228, 1278, 1313, 1319, 1327, 1343, 1352, 1390, 1397, 1418, 1444, 1471, 1479, 1483, 1490, 1503, 1508, 1525, 1530, 3013, 3028, 3031, 3031, 3062, 3067, 3086, 3088, 3097, 3115, 3115, 3124, 3135, 3146, 3534, 3612
Zero-point energy: 150.9 kcal/mol
Entropy at 298.15 K (vibrations below 60 cm^-1 counted as 60): 469.3 J/(mol K)
Rotational constants (GHz): 1.190, 0.661, 0.533

CC(=O)[C@@H]1N[C@@H](Cl)[C@@]2([Si](C)(C)C/C(Br)=N/O)[C@H](C[C@@H]2N)O1, C12H21BrClN3O3Si

Harmonic vibrations (cm^-1): 19, 28, 31, 52, 67, 81, 83, 101, 109, 138, 149, 151, 158, 161, 180, 191, 206, 216, 231, 241, 253, 258, 270, 290, 310, 323, 352, 364, 393, 407, 441, 459, 486, 509, 518, 528, 536, 585, 616, 632, 651, 657, 674, 704, 707, 739, 749, 774, 788, 798, 831, 842, 852, 866, 903, 931, 954, 969, 980, 987, 1018, 1044, 1066, 1072, 1099, 1108, 1159, 1177, 1187, 1190, 1195, 1202, 1240, 1250, 1262, 1266, 1276, 1295, 1299, 1302, 1325, 1363, 1380, 1398, 1399, 1412, 1441, 1450, 1455, 1462, 1464, 1466, 1472, 1476, 1483, 1487, 1666, 1683, 1783, 2911, 3026, 3035, 3039, 3045, 3054, 3083, 3086, 3098, 3110, 3112, 3118, 3126, 3130, 3145, 3150, 3171, 3530, 3559, 3618, 3830
Zero-point energy: 209.0 kcal/mol
Entropy at 298.15 K (vibrations below 60 cm^-1 counted as 60): 694.3 J/(mol K)
Rotational constants (GHz): 0.479, 0.110, 0.101

CC(=O)[C@@H]1N[C@@H](Cl)[C@]2([Si](C)(C)C/C(Br)=N/O)[C@H](N)C[C@H]2O1, C12H21BrClN3O3Si

Harmonic vibrations (cm^-1): 28, 32, 43, 60, 63, 79, 92, 102, 117, 135, 138, 149, 165, 182, 204, 216, 220, 222, 235, 257, 269, 276, 288, 304, 310, 335, 345, 351, 406, 414, 434, 455, 476, 495, 515, 530, 556, 570, 606, 612, 670, 678, 691, 699, 706, 745, 781, 786, 815, 821, 846, 848, 864, 870, 901, 922, 953, 972, 976, 990, 1032, 1045, 1075, 1103, 1108, 1131, 1138, 1174, 1187, 1194, 1196, 1210, 1227, 1242, 1251, 1286, 1292, 1304, 1317, 1329, 1337, 1362, 1368, 1387, 1396, 1399, 1440, 1454, 1458, 1462, 1465, 1471, 1476, 1479, 1491, 1502, 1656, 1681, 1777, 2968, 3026, 3027, 3042, 3044, 3051, 3054, 3066, 3090, 3104, 3110, 3114, 3122, 3131, 3145, 3166, 3181, 3482, 3513, 3565, 3827
Zero-point energy: 209.5 kcal/mol
Entropy at 298.15 K (vibrations below 60 cm^-1 counted as 60): 686.4 J/(mol K)
Rotational constants (GHz): 0.407, 0.137, 0.133

OC[C@@H]1CCC[C@@H]1C(F)(F)F, C7H11F3O

Harmonic vibrations (cm^-1): 54, 107, 123, 144, 189, 219, 248, 313, 355, 367, 421, 478, 538, 563, 606, 647, 722, 796, 817, 876, 904, 919, 967, 993, 1048, 1058, 1084, 1108, 1124, 1165, 1172, 1188, 1230, 1240, 1249, 1288, 1293, 1315, 1334, 1344, 1361, 1379, 1407, 1423, 1442, 1497, 1503, 1518, 1526, 3032, 3044, 3060, 3066, 3076, 3092, 3095, 3102, 3117, 3130, 3858
Zero-point energy: 113.4 kcal/mol
Entropy at 298.15 K (vibrations below 60 cm^-1 counted as 60): 418.7 J/(mol K)
Rotational constants (GHz): 1.268, 1.182, 0.772

COc1ccc(-c2ccnc(C(=O)O)n2)cc1, C12H10N2O3

Harmonic vibrations (cm^-1): 21, 47, 73, 85, 111, 144, 179, 200, 252, 258, 285, 336, 387, 419, 423, 437, 487, 512, 562, 590, 594, 644, 684, 716, 724, 731, 769, 812, 826, 832, 849, 869, 874, 967, 994, 1008, 1011, 1027, 1073, 1094, 1126, 1149, 1182, 1186, 1199, 1214, 1231, 1284, 1298, 1328, 1339, 1353, 1386, 1443, 1463, 1476, 1483, 1508, 1517, 1558, 1589, 1629, 1631, 1659, 1854, 3028, 3100, 3165, 3188, 3193, 3209, 3212, 3226, 3229, 3636
Zero-point energy: 128.9 kcal/mol
Entropy at 298.15 K (vibrations below 60 cm^-1 counted as 60): 498.7 J/(mol K)
Rotational constants (GHz): 1.224, 0.210, 0.179